Conformers (computed, gas phase, atoms numbered as in the SMILES, hydrogens last, ±0.4 kJ/mol)

CN(c1cnc[nH]1)c1nnns1:

| conformer | shape | ΔE (kJ/mol) |
| --- | --- | --- |
| 1 | C1-N2-C3-C4 1°; C1-N2-C8-N9 -179°; hydrogen bond N7-H···N9 2.03 Å | 0.0 |
| 2 | C1-N2-C3-C4 87°; C1-N2-C8-N9 9° | 12.8 |
| 3 | C1-N2-C3-C4 -95°; C1-N2-C8-N9 3° | 13.4 |
| 4 | C1-N2-C3-C4 160°; C1-N2-C8-N9 -177° | 31.5 |

CN(c1cncc(C#N)c1)[C@H]1CCCS1:

| conformer | shape | ΔE (kJ/mol) |
| --- | --- | --- |
| 1 | C1-N2-C3-C4 -142°; C1-N2-C11-C12 -52° | 0.0 |
| 2 | C1-N2-C3-C4 171°; C1-N2-C11-C12 -72° | 1.2 |
| 3 | C1-N2-C3-C4 -5°; C1-N2-C11-C12 -73° | 2.2 |
| 4 | C1-N2-C3-C4 -137°; C1-N2-C11-C12 172° | 4.8 |
| 5 | C1-N2-C3-C4 -168°; C1-N2-C11-C12 -53° | 5.5 |